# Proton affinities (computed, isolated molecules, 298.15 K, machine-learned potential, ±0.5 kcal/mol)

## Nc1cc(CO)[nH]n1

ion formed,atom,proton affinity (kcal/mol)
Nc1cc(CO)[nH][nH+]1,N,226.2
[NH3+]c1cc(CO)[nH]n1,N,213.9

## CC(=O)OC1CNC1=O

ion formed,atom,proton affinity (kcal/mol)
CC(=O)OC1CNC1=[OH+],O,211.1
CC(=O)[OH+]C1CNC1=O,O,176.2

## COCC#CCC(C)=O

ion formed,atom,proton affinity (kcal/mol)
C[OH+]CC#CCC(C)=O,O,206.4
COCC#CCC(C)=[OH+],O,205.4